Enthalpies of homolysis, computed (isolated molecules, 298.15 K, ±0.6 kcal/mol)

CS(=O)(=O)c1cncc(-c2ccccc2)c1:

bond	radicals formed	enthalpy of homolysis (kcal/mol)
C-C	CS(=O)(=O)c1c[c]cnc1 + [c]1ccccc1 (phenyl radical)	119.3
C-H	CS(=O)(=O)c1[c]c(-c2ccccc2)cnc1 + [H] (hydrogen atom)	113.7
C-H	CS(=O)(=O)c1cncc(-c2cc[c]cc2)c1 + [H] (hydrogen atom)	113.2
C-H	CS(=O)(=O)c1cncc(-c2c[c]ccc2)c1 + [H] (hydrogen atom)	112.9
C-H	CS(=O)(=O)c1cncc(-c2[c]cccc2)c1 + [H] (hydrogen atom)	112.6
C-H	CS(=O)(=O)c1[c]ncc(-c2ccccc2)c1 + [H] (hydrogen atom)	108.7
C-H	CS(=O)(=O)c1cn[c]c(-c2ccccc2)c1 + [H] (hydrogen atom)	107.1
C-H	[CH2]S(=O)(=O)c1cncc(-c2ccccc2)c1 + [H] (hydrogen atom)	104.3
C-S	C[S](=O)=O + [c]1cncc(-c2ccccc2)c1	82.1
C-S	[CH3] (methyl radical) + O=[S](=O)c1cncc(-c2ccccc2)c1	72.2

CS(=O)(=O)c1cncc(C(N)=O)c1:

bond	radicals formed	enthalpy of homolysis (kcal/mol)
C-H	CS(=O)(=O)c1[c]c(C(N)=O)cnc1 + [H] (hydrogen atom)	112.2
N-H	CS(=O)(=O)c1cncc(C([NH])=O)c1 + [H] (hydrogen atom)	111.6
C-H	CS(=O)(=O)c1[c]ncc(C(N)=O)c1 + [H] (hydrogen atom)	108.6
C-H	CS(=O)(=O)c1cn[c]c(C(N)=O)c1 + [H] (hydrogen atom)	105.5
C-H	[CH2]S(=O)(=O)c1cncc(C(N)=O)c1 + [H] (hydrogen atom)	104.4
C-C	CS(=O)(=O)c1c[c]cnc1 + N[C]=O	100.4
C-N	CS(=O)(=O)c1cncc([C]=O)c1 + [NH2] (amino radical)	99.7
C-S	C[S](=O)=O + NC(=O)c1c[c]cnc1	81.3
C-S	[CH3] (methyl radical) + NC(=O)c1cncc([S](=O)=O)c1	72.6

CS(=O)(=O)c1cncc(C=O)c1:

bond	radicals formed	enthalpy of homolysis (kcal/mol)
C-H	CS(=O)(=O)c1[c]c(C=O)cnc1 + [H] (hydrogen atom)	114.5
C-H	CS(=O)(=O)c1[c]ncc(C=O)c1 + [H] (hydrogen atom)	108.9
C-H	CS(=O)(=O)c1cn[c]c(C=O)c1 + [H] (hydrogen atom)	107.9
C-H	[CH2]S(=O)(=O)c1cncc(C=O)c1 + [H] (hydrogen atom)	104.4
C-C	CS(=O)(=O)c1c[c]cnc1 + [CH]=O (formyl radical)	97.7
C-H	CS(=O)(=O)c1cncc([C]=O)c1 + [H] (hydrogen atom)	91.4
C-S	C[S](=O)=O + O=Cc1c[c]cnc1	80.6
C-S	[CH3] (methyl radical) + O=Cc1cncc([S](=O)=O)c1	72.5

CS(=O)(=O)c1cncc(CO)c1:

bond	radicals formed	enthalpy of homolysis (kcal/mol)
C-H	CS(=O)(=O)c1[c]c(CO)cnc1 + [H] (hydrogen atom)	113.8
C-H	CS(=O)(=O)c1[c]ncc(CO)c1 + [H] (hydrogen atom)	108.5
C-H	CS(=O)(=O)c1cn[c]c(CO)c1 + [H] (hydrogen atom)	106.9
O-H	CS(=O)(=O)c1cncc(C[O])c1 + [H] (hydrogen atom)	105.5
C-H	[CH2]S(=O)(=O)c1cncc(CO)c1 + [H] (hydrogen atom)	104.5
C-C	CS(=O)(=O)c1c[c]cnc1 + [CH2]O	99.9
C-H	CS(=O)(=O)c1cncc([CH]O)c1 + [H] (hydrogen atom)	82.3
C-S	C[S](=O)=O + OCc1c[c]cnc1	81.5
C-O	[CH2]c1cncc(S(C)(=O)=O)c1 + [OH] (hydroxyl radical)	81.1
C-S	[CH3] (methyl radical) + O=[S](=O)c1cncc(CO)c1	72.1

CS(=O)(=O)c1cncc(Cc2ccccc2)c1:

bond	radicals formed	enthalpy of homolysis (kcal/mol)
C-H	CS(=O)(=O)c1[c]c(Cc2ccccc2)cnc1 + [H] (hydrogen atom)	113.8
C-H	CS(=O)(=O)c1cncc(Cc2cc[c]cc2)c1 + [H] (hydrogen atom)	113.1
C-H	CS(=O)(=O)c1cncc(Cc2[c]cccc2)c1 + [H] (hydrogen atom)	112.8
C-H	CS(=O)(=O)c1cncc(Cc2c[c]ccc2)c1 + [H] (hydrogen atom)	112.7
C-H	CS(=O)(=O)c1[c]ncc(Cc2ccccc2)c1 + [H] (hydrogen atom)	108.6
C-H	CS(=O)(=O)c1cn[c]c(Cc2ccccc2)c1 + [H] (hydrogen atom)	107.3
C-H	[CH2]S(=O)(=O)c1cncc(Cc2ccccc2)c1 + [H] (hydrogen atom)	104.4
C-C	CS(=O)(=O)c1c[c]cnc1 + [CH2]c1ccccc1 (benzyl radical)	92.6
C-C	[CH2]c1cncc(S(C)(=O)=O)c1 + [c]1ccccc1 (phenyl radical)	91.5
C-H	CS(=O)(=O)c1cncc([CH]c2ccccc2)c1 + [H] (hydrogen atom)	83.9
C-S	C[S](=O)=O + [c]1cncc(Cc2ccccc2)c1	82.3
C-S	[CH3] (methyl radical) + O=[S](=O)c1cncc(Cc2ccccc2)c1	72.2

CS(=O)(=O)c1cncc(S)c1:

bond	radicals formed	enthalpy of homolysis (kcal/mol)
C-H	CS(=O)(=O)c1[c]c(S)cnc1 + [H] (hydrogen atom)	114.1
C-H	CS(=O)(=O)c1[c]ncc(S)c1 + [H] (hydrogen atom)	109.2
C-H	CS(=O)(=O)c1cn[c]c(S)c1 + [H] (hydrogen atom)	107.5
C-H	[CH2]S(=O)(=O)c1cncc(S)c1 + [H] (hydrogen atom)	104.4
C-S	CS(=O)(=O)c1c[c]cnc1 + [SH] (sulfanyl radical)	88.0
S-H	CS(=O)(=O)c1cncc([S])c1 + [H] (hydrogen atom)	81.9
C-S	C[S](=O)=O + Sc1c[c]cnc1	81.4
C-S	[CH3] (methyl radical) + O=[S](=O)c1cncc(S)c1	72.3